Reaction enthalpies from bond strengths (computed, isolated molecules, 298.15 K, bond dissociation enthalpies in kJ/mol, machine-learned potential, ±2 kJ/mol)

CC(=O)CCc1cccc(C(=O)O)c1 + C → CC(=O)CCc1cccc(C(C)=O)c1 + O: ΔH 44 kJ/mol
  broken: C-O in CC(=O)CCc1cccc(C(=O)O)c1 458, C-H in C 438
  formed: C-C in CC(=O)CCc1cccc(C(C)=O)c1 356, O-H in O 496

CC(=O)CCc1cccc(C=O)c1 + Br → O=Cc1cccc(CCBr)c1 + CC=O: ΔH 49 kJ/mol
  broken: C-C in CC(=O)CCc1cccc(C=O)c1 356, Br-H in Br 365
  formed: C-Br in O=Cc1cccc(CCBr)c1 299, C-H in CC=O 373

CC(=O)CCc1cccc(Cl)c1 + ClCl → ClCc1cccc(Cl)c1 + CC(=O)CCl: ΔH -71 kJ/mol
  broken: C-C in CC(=O)CCc1cccc(Cl)c1 304, Cl-Cl in ClCl 242
  formed: C-Cl in ClCc1cccc(Cl)c1 298, C-Cl in CC(=O)CCl 319

CC(=O)Cc1cccc(OC(C)=O)c1 + Cl → CC(=O)Cl + CC(=O)Oc1cccc(C)c1: ΔH 4 kJ/mol
  broken: C-C in CC(=O)Cc1cccc(OC(C)=O)c1 300, Cl-H in Cl 431
  formed: C-Cl in CC(=O)Cl 352, C-H in CC(=O)Oc1cccc(C)c1 375